Computed heats of reaction (isolated molecules, 298.15 K, from a machine-learned potential, ±0.7 kcal/mol)

{"reaction": "Cc1cccc(-c2ccncc2)c1 + O[N+](=O)[O-] → Cc1cccc(-c2ccnc([N+](=O)[O-])c2)c1 + O", "type": "nitration of the aromatic ring with nitric acid", "heat_of_reaction_kcal_per_mol": -29.1, "delta_g_kcal_per_mol": -27.6}
{"reaction": "Cc1cccc(C#N)c1 + ClCl → N#Cc1cccc(CCl)c1 + Cl", "type": "chlorination of a saturated carbon", "heat_of_reaction_kcal_per_mol": -26.2, "delta_g_kcal_per_mol": -25.2}
{"reaction": "Cc1cccc(C(=O)O)c1 + O[N+](=O)[O-] → Cc1cc(C(=O)O)ccc1[N+](=O)[O-] + O", "type": "nitration of the aromatic ring with nitric acid", "heat_of_reaction_kcal_per_mol": -27.4, "delta_g_kcal_per_mol": -25.3}
{"reaction": "Cc1cccc(C(F)(F)F)c1 + O[N+](=O)[O-] → Cc1cccc(C(F)(F)F)c1[N+](=O)[O-] + O", "type": "nitration of the aromatic ring with nitric acid", "heat_of_reaction_kcal_per_mol": -22.2, "delta_g_kcal_per_mol": -20.3}
{"reaction": "Cc1cccc(C(N)=O)c1 + O[N+](=O)[O-] → Cc1ccc([N+](=O)[O-])c(C(N)=O)c1 + O", "type": "nitration of the aromatic ring with nitric acid", "heat_of_reaction_kcal_per_mol": -25.1, "delta_g_kcal_per_mol": -23.6}
{"reaction": "Cc1cccc(C2CC2)c1 + [H][H] → CCCc1cccc(C)c1", "type": "opening of the three-membered ring with hydrogen", "heat_of_reaction_kcal_per_mol": -35.7, "delta_g_kcal_per_mol": -28.3}
{"reaction": "Cc1cccc(C2CCC2)c1 + ClCl → Cc1cccc(C2CCC2)c1Cl + Cl", "type": "chlorination of the aromatic ring", "heat_of_reaction_kcal_per_mol": -30.6, "delta_g_kcal_per_mol": -29.2}
{"reaction": "Cc1cccc(CC#N)c1 + ClCl → Cc1cccc(C(Cl)C#N)c1 + Cl", "type": "chlorination of a saturated carbon", "heat_of_reaction_kcal_per_mol": -23.9, "delta_g_kcal_per_mol": -23.2}
{"reaction": "Cc1cccc(CC(=O)O)c1 + ClCl → Cc1ccc(Cl)c(CC(=O)O)c1 + Cl", "type": "chlorination of the aromatic ring", "heat_of_reaction_kcal_per_mol": -30.0, "delta_g_kcal_per_mol": -29.3}
{"reaction": "Cc1cccc(CO)c1 + O[N+](=O)[O-] → Cc1cc(CO)cc([N+](=O)[O-])c1 + O", "type": "nitration of the aromatic ring with nitric acid", "heat_of_reaction_kcal_per_mol": -30.8, "delta_g_kcal_per_mol": -29.4}
{"reaction": "Cc1cccc(N)c1 + ClCl → Nc1cccc(CCl)c1 + Cl", "type": "chlorination of a saturated carbon", "heat_of_reaction_kcal_per_mol": -27.5, "delta_g_kcal_per_mol": -26.6}
{"reaction": "Cc1cccc(O)c1 + O[N+](=O)[O-] → Cc1cc(O)ccc1[N+](=O)[O-] + O", "type": "nitration of the aromatic ring with nitric acid", "heat_of_reaction_kcal_per_mol": -29.4, "delta_g_kcal_per_mol": -27.2}